Enthalpies of isomers, computed (isolated molecules, 298.15 K):

C9H19NO (±0.2 kcal/mol):

isomer,enthalpy above the lowest of these (kcal/mol)
CC(C)(C)[C@@H]1CO[C@H](CN)C1,0.1
CC(C)(C)[C@@H]1CO[C@@H](CN)C1,0.0

C8H10O3 (±0.5 kcal/mol):

isomer,enthalpy above the lowest of these (kcal/mol)
COCc1cccc(OO)c1,64.9
C#C[C@@H](O)C(=O)OCC1CC1,50.8
C#CCOC(=O)[C@@H](O)C1CC1,49.4
O=C(C(=O)[C@@H]1CO1)C1CCC1,46.3
CC(=O)CC(=O)C(=O)C1CC1,13.0
COc1cccc(OCO)c1,6.6
OCOc1cccc(CO)c1,0.7
OCCOc1cccc(O)c1,0.0